**Conformers of C(=N/[C@H]1CCc2nc[nH]c2C1)/[C@H]1C[C@@H]2CCO[C@@H]2CN1 (computed, isolated molecules, atoms numbered as in the SMILES, hydrogens last, from a machine-learned potential, ±0.1 kcal/mol)**

{"conformer": "1", "shape": "C1-N2-C3-C4 112°; N2-C1-C12-C13 167°; C1 on C12 equatorial; C15 on C14 axial; O17 on C18 equatorial", "delta_e_kcal_per_mol": 0.00}
{"conformer": "2", "shape": "C1-N2-C3-C4 129°; N2-C1-C12-C13 161°", "delta_e_kcal_per_mol": 1.05}
{"conformer": "3", "shape": "C1-N2-C3-C4 90°; N2-C1-C12-C13 107°", "delta_e_kcal_per_mol": 1.47}